Calculated bond dissociation enthalpies of Cc1cccc(S(=O)(=O)NCS)c1 (gas phase, 298.15 K, ±0.02 eV):

{"bond": "C-C", "radicals_formed": "[CH3] + O=S(=O)(NCS)c1c[c]ccc1", "bond_dissociation_enthalpy_ev": 4.515}
{"bond": "C-S", "radicals_formed": "Cc1c[c]ccc1 + O=[S](=O)NCS", "bond_dissociation_enthalpy_ev": 3.743}
{"bond": "N-S", "radicals_formed": "Cc1cccc([S](=O)=O)c1 + [NH]CS", "bond_dissociation_enthalpy_ev": 3.173}
{"bond": "C-N", "radicals_formed": "Cc1cccc(S([NH])(=O)=O)c1 + [CH2]S", "bond_dissociation_enthalpy_ev": 3.603}
{"bond": "C-S", "radicals_formed": "[CH2]NS(=O)(=O)c1cccc(C)c1 + [SH]", "bond_dissociation_enthalpy_ev": 3.035}
{"bond": "C-H", "radicals_formed": "[CH2]c1cccc(S(=O)(=O)NCS)c1 + [H]", "bond_dissociation_enthalpy_ev": 3.929}
{"bond": "C-H", "radicals_formed": "Cc1[c]ccc(S(=O)(=O)NCS)c1 + [H]", "bond_dissociation_enthalpy_ev": 4.896}
{"bond": "C-H", "radicals_formed": "Cc1c[c]cc(S(=O)(=O)NCS)c1 + [H]", "bond_dissociation_enthalpy_ev": 4.905}
{"bond": "C-H", "radicals_formed": "Cc1cc[c]c(S(=O)(=O)NCS)c1 + [H]", "bond_dissociation_enthalpy_ev": 4.982}
{"bond": "N-H", "radicals_formed": "Cc1cccc(S(=O)(=O)[N]CS)c1 + [H]", "bond_dissociation_enthalpy_ev": 4.451}
{"bond": "C-H", "radicals_formed": "Cc1cccc(S(=O)(=O)N[CH]S)c1 + [H]", "bond_dissociation_enthalpy_ev": 4.009}
{"bond": "S-H", "radicals_formed": "Cc1cccc(S(=O)(=O)NC[S])c1 + [H]", "bond_dissociation_enthalpy_ev": 3.832}
{"bond": "C-H", "radicals_formed": "Cc1[c]c(S(=O)(=O)NCS)ccc1 + [H]", "bond_dissociation_enthalpy_ev": 4.958}